**Electron affinities of radicals, computed (gas phase, 298.15 K, ±2 kJ/mol)**

radical: anion | electron affinity (kJ/mol)
- CC(=O)Oc1ccnc([NH])c1: CC(=O)Oc1ccnc([NH-])c1 | 224.7
- [CH2]C(=O)Oc1ccnc(N)c1: [CH2-]C(=O)Oc1ccnc(N)c1 | 232.2
- [CH2]C(=O)Oc1ccnc(S)c1: [CH2-]C(=O)Oc1ccnc(S)c1 | 248.5
- [CH2]C(=O)Oc1ccnc(Cl)c1: [CH2-]C(=O)Oc1ccnc(Cl)c1 | 258.6
- CC(=O)Oc1ccnc([S])c1: CC(=O)Oc1ccnc([S-])c1 | 272.2
- [CH2]C(=O)Oc1ccnc([N+](=O)[O-])c1: [CH2-]C(=O)Oc1ccnc([N+](=O)[O-])c1 | 279.8